Heats of reaction (computed, isolated molecules, 298.15 K, ±0.03 eV):

reaction	type	reaction enthalpy (eV)
Sc1cc(Cl)c(-c2ccc(Cl)cc2)[nH]1 + hydrogen chloride, Cl → Sc1ccc(-c2ccc(Cl)cc2)[nH]1 + chlorine, ClCl	reverse of the chlorination of the aromatic ring	1.162
O=[N+]([O-])c1cc(-c2ccc(Cl)cc2)[nH]c1S + water, O → Sc1ccc(-c2ccc(Cl)cc2)[nH]1 + nitric acid, O[N+](=O)[O-]	reverse of the nitration of the aromatic ring with nitric acid	1.303
Sc1ccc(Cl)[nH]1 + hydrogen bromide, Br → Sc1ccc(Br)[nH]1 + hydrogen chloride, Cl	reverse of the exchange of bromine for chlorine	-0.051
Sc1cc(Cl)c(Br)[nH]1 + hydrogen chloride, Cl → Sc1ccc(Br)[nH]1 + chlorine, ClCl	reverse of the chlorination of the aromatic ring	1.138